# Isomers (computed, isolated molecules, 298.15 K, ±0.2 kcal/mol)

## C12H14N6O3S

| isomer | enthalpy above the lowest of these (kcal/mol) |
| --- | --- |
| CC(=O)[C@H]1OC[C@H](C#N)[C@H]2[C@H]1NC[C@@H]2NC(=O)c1nnsn1 | 6.0 |
| CC(=O)[C@H]1OC[C@H](C#N)[C@H]2[C@H]1NC[C@H]2NC(=O)c1nnsn1 | 4.8 |
| CC(=O)[C@H]1OC[C@H](C#N)[C@@H]2[C@@H]1NC[C@H]2NC(=O)c1nnsn1 | 3.8 |
| CC(=O)[C@H]1OC[C@H](C#N)[C@@H]2[C@H]1NC[C@@H]2NC(=O)c1nnsn1 | 0.0 |

## C7H10O3

| isomer | enthalpy above the lowest of these (kcal/mol) |
| --- | --- |
| O=C(O)/C=C\[C@H](O)C1CC1 | 1.3 |
| O=C(O)/C=C/[C@H](O)C1CC1 | 0.0 |

## C5H7NOS

| isomer | enthalpy above the lowest of these (kcal/mol) |
| --- | --- |
| C[S@](=O)/C=C\CC#N | 3.4 |
| C[S@](=O)/C=C/CC#N | 0.0 |

## C10H12O

| isomer | enthalpy above the lowest of these (kcal/mol) |
| --- | --- |
| C/C=C\c1cccc(CO)c1 | 1.9 |
| C/C=C/c1cccc(CO)c1 | 0.0 |